# Proton affinities (calculated, isolated molecules, 298.15 K, ±2 kJ/mol)

## COP(=O)(CC(=O)OCCl)OC

{"ion_formed": "COP(=[OH+])(CC(=O)OCCl)OC", "atom": "O", "proton_affinity_kj_per_mol": 902}

## C=CC1C(=O)OCC1N(C)C

{"ion_formed": "C=CC1C(=O)OCC1[NH+](C)C", "atom": "N", "proton_affinity_kj_per_mol": 931}
{"ion_formed": "C=CC1C(=[OH+])OCC1N(C)C", "atom": "O", "proton_affinity_kj_per_mol": 855}

## OC1CCC1Oc1ccccc1

{"ion_formed": "OC1CCC1[OH+]c1ccccc1", "atom": "O", "proton_affinity_kj_per_mol": 831}
{"ion_formed": "[OH2+]C1CCC1Oc1ccccc1", "atom": "O", "proton_affinity_kj_per_mol": 813}

## NCC1CCNC1

{"ion_formed": "NCC1CC[NH2+]C1", "atom": "N", "proton_affinity_kj_per_mol": 1001}
{"ion_formed": "[NH3+]CC1CCNC1", "atom": "N", "proton_affinity_kj_per_mol": 980}

## C#CNC(=O)N[Si](C)(C)C

{"ion_formed": "C#CNC(=[OH+])N[Si](C)(C)C", "atom": "O", "proton_affinity_kj_per_mol": 888}

## CC(=O)OC1CC(Br)CCC1=O

{"ion_formed": "CC(=[OH+])OC1CC(Br)CCC1=O", "atom": "O", "proton_affinity_kj_per_mol": 857}
{"ion_formed": "CC(=O)[OH+]C1CC(Br)CCC1=O", "atom": "O", "proton_affinity_kj_per_mol": 777}

## CC(=O)NN1CCOC(c2ccccc2)C1

{"ion_formed": "CC(=O)N[NH+]1CCOC(c2ccccc2)C1", "atom": "N", "proton_affinity_kj_per_mol": 933}
{"ion_formed": "CC(=[OH+])NN1CCOC(c2ccccc2)C1", "atom": "O", "proton_affinity_kj_per_mol": 924}

## CC(C)CC(=O)N(C)C

{"ion_formed": "CC(C)CC(=[OH+])N(C)C", "atom": "O", "proton_affinity_kj_per_mol": 927}

## C1CCC2NCC2OC1

{"ion_formed": "C1CCC2[NH2+]CC2OC1", "atom": "N", "proton_affinity_kj_per_mol": 961}
{"ion_formed": "C1CCC2NCC2[OH+]C1", "atom": "O", "proton_affinity_kj_per_mol": 830}

## C=CC1CC(NC(C)=O)C(=O)O1

{"ion_formed": "C=CC1CC(NC(C)=[OH+])C(=O)O1", "atom": "O", "proton_affinity_kj_per_mol": 904}